Deprotonation enthalpies (calculated, gas phase, 298.15 K, ±2 kJ/mol):

CC(C)c1cc(CO)cc(-c2ccccc2)n1:

| ion formed | atom | deprotonation enthalpy (kJ/mol) |
| --- | --- | --- |
| CC(C)c1cc(C[O-])cc(-c2ccccc2)n1 | O | 1512 |

C#CCCC(O)C(O)O:

| ion formed | atom | deprotonation enthalpy (kJ/mol) |
| --- | --- | --- |
| C#CCCC(O)C([O-])O | O | 1468 |
| C#CCCC([O-])C(O)O | O | 1480 |
| [C-]#CCCC(O)C(O)O | C | 1536 |

C[Si](C)(C)C1C(=O)NC1C1CO1:

| ion formed | atom | deprotonation enthalpy (kJ/mol) |
| --- | --- | --- |
| C[Si](C)(C)C1C(=O)[N-]C1C1CO1 | N | 1469 |
| C[Si](C)(C)[C-]1C(=O)NC1C1CO1 | C | 1500 |